Bonds broken and formed, calculated (gas phase, 298.15 K, bond dissociation enthalpies in kcal/mol, from a machine-learned potential, ±0.4 kcal/mol):

CS(=O)CCl + ClCl -> Cl + O=S(CCl)CCl
Broken: H-C in CS(=O)CCl 102.0, Cl-Cl in ClCl 57.8
Formed: H-Cl in Cl 103.0, C-Cl in O=S(CCl)CCl 81.1
ΔH = 159.8 - 184.1 = -24.3 kcal/mol